Proton affinities of COP(=O)(CC(O)CBr)OC (computed, gas phase, 298.15 K, ±0.5 kcal/mol)

| ion formed | atom | proton affinity (kcal/mol) |
| --- | --- | --- |
| COP(=[OH+])(CC(O)CBr)OC | O | 218.1 |
| COP(=O)(CC(O)CBr)[OH+]C | O | 199.3 |